## Calculated reaction energies (isolated molecules, 298.15 K, machine-learned potential, ±0.03 eV)

{"reaction": "C=Cc1ccc2ccc(C3CC3)nc2c1 + Cl ⇌ CC(Cl)c1ccc2ccc(C3CC3)nc2c1", "heat_of_reaction_ev": -0.612, "gibbs_energy_of_reaction_ev": -0.139, "log10_k": 2.3}
{"reaction": "C=Cc1ccc2ccc(C3CC3)nc2c1 + ClCl ⇌ C=Cc1ccc2c(Cl)cc(C3CC3)nc2c1 + Cl", "heat_of_reaction_ev": -1.220, "gibbs_energy_of_reaction_ev": -1.192, "log10_k": 20.2}
{"reaction": "C=Cc1ccc2ccc(C3CC3)nc2c1 + ClCl ⇌ C=Cc1ccc2cc(Cl)c(C3CC3)nc2c1 + Cl", "heat_of_reaction_ev": -1.219, "gibbs_energy_of_reaction_ev": -1.193, "log10_k": 20.2}
{"reaction": "C=Cc1ccc2ccc(C3CC3)nc2c1 + [H][H] ⇌ C=Cc1ccc2ccc(CCC)nc2c1", "heat_of_reaction_ev": -1.472, "gibbs_energy_of_reaction_ev": -1.145, "log10_k": 19.4}
{"reaction": "C=Cc1ccc2ccc(C=C)nc2c1 + BrBr ⇌ C=Cc1ccc2ccc(C(Br)CBr)cc2n1", "heat_of_reaction_ev": -1.139, "gibbs_energy_of_reaction_ev": -0.627, "log10_k": 10.6}
{"reaction": "C=Cc1ccc2ccc(C=C)nc2c1 + [H][H] ⇌ C=Cc1ccc2ccc(CC)cc2n1", "heat_of_reaction_ev": -1.214, "gibbs_energy_of_reaction_ev": -0.846, "log10_k": 14.3}
{"reaction": "C=Cc1ccc2ccc(C=C)nc2c1 + O[N+](=O)[O-] ⇌ C=Cc1ccc2ccc(C=C)c([N+](=O)[O-])c2n1 + O", "heat_of_reaction_ev": -1.056, "gibbs_energy_of_reaction_ev": -1.005, "log10_k": 17.0}
{"reaction": "C=Cc1ccc2ccc(C=C)nc2c1 + O ⇌ C=Cc1ccc2ccc(CCO)cc2n1", "heat_of_reaction_ev": -0.315, "gibbs_energy_of_reaction_ev": 0.175, "log10_k": -3.0}
{"reaction": "C=Cc1ccc2ccc(C=O)cc2n1 + OO ⇌ C=Cc1ccc2ccc(C(=O)O)cc2n1 + O", "heat_of_reaction_ev": -3.758, "gibbs_energy_of_reaction_ev": -3.698, "log10_k": 62.5}
{"reaction": "C=Cc1ccc2ccc(C=O)cc2n1 + Cl ⇌ CC(Cl)c1ccc2ccc(C=O)cc2n1", "heat_of_reaction_ev": -0.625, "gibbs_energy_of_reaction_ev": -0.154, "log10_k": 2.6}
{"reaction": "C=Cc1ccc2ccc(C=O)cc2n1 + Br ⇌ O=Cc1ccc2ccc(CCBr)nc2c1", "heat_of_reaction_ev": -0.678, "gibbs_energy_of_reaction_ev": -0.195, "log10_k": 3.3}
{"reaction": "C=Cc1ccc2ccc(C=O)cc2n1 + NO ⇌ C=Cc1ccc2ccc(C=NO)cc2n1 + O", "heat_of_reaction_ev": -0.557, "gibbs_energy_of_reaction_ev": -0.499, "log10_k": 8.4}
{"reaction": "C=Cc1ccc2ccc(C=O)nc2c1 + BrBr ⇌ O=Cc1ccc2ccc(C(Br)CBr)cc2n1", "heat_of_reaction_ev": -1.127, "gibbs_energy_of_reaction_ev": -0.613, "log10_k": 10.4}
{"reaction": "C=Cc1ccc2ccc(C=O)nc2c1 + O[N+](=O)[O-] ⇌ C=Cc1cc2nc(C=O)ccc2cc1[N+](=O)[O-] + O", "heat_of_reaction_ev": -1.069, "gibbs_energy_of_reaction_ev": -0.999, "log10_k": 16.9}
{"reaction": "C=Cc1ccc2ccc(C=O)nc2c1 + [H][H] ⇌ C=Cc1ccc2ccc(CO)nc2c1", "heat_of_reaction_ev": -0.784, "gibbs_energy_of_reaction_ev": -0.410, "log10_k": 6.9}
{"reaction": "C=Cc1ccc2ccc(C=O)nc2c1 + Br ⇌ CC(Br)c1ccc2ccc(C=O)nc2c1", "heat_of_reaction_ev": -0.701, "gibbs_energy_of_reaction_ev": -0.223, "log10_k": 3.8}
{"reaction": "C=Cc1ccc2ccc(CC)cc2n1 + C=CC=C ⇌ CCc1ccc2ccc(C3CC=CCC3)nc2c1", "heat_of_reaction_ev": -1.655, "gibbs_energy_of_reaction_ev": -1.009, "log10_k": 17.1}
{"reaction": "C=Cc1ccc2ccc(CC)cc2n1 + O ⇌ CCc1ccc2ccc(C(C)O)nc2c1", "heat_of_reaction_ev": -0.540, "gibbs_energy_of_reaction_ev": -0.038, "log10_k": 0.6}
{"reaction": "C=Cc1ccc2ccc(CC)cc2n1 + O ⇌ CCc1ccc2ccc(CCO)nc2c1", "heat_of_reaction_ev": -0.429, "gibbs_energy_of_reaction_ev": 0.079, "log10_k": -1.3}
{"reaction": "C=Cc1ccc2ccc(CC)cc2n1 + [H][H] ⇌ CCc1ccc2ccc(CC)nc2c1", "heat_of_reaction_ev": -1.237, "gibbs_energy_of_reaction_ev": -0.868, "log10_k": 14.7}
{"reaction": "C=Cc1ccc2ccc(CN)cc2n1 + Cl ⇌ NCc1ccc2ccc(CCCl)nc2c1", "heat_of_reaction_ev": -0.583, "gibbs_energy_of_reaction_ev": -0.110, "log10_k": 1.9}
{"reaction": "C=Cc1ccc2ccc(CN)cc2n1 + O ⇌ CC(O)c1ccc2ccc(CN)cc2n1", "heat_of_reaction_ev": -0.539, "gibbs_energy_of_reaction_ev": -0.038, "log10_k": 0.6}
{"reaction": "C=Cc1ccc2ccc(CN)cc2n1 + Br ⇌ NCc1ccc2ccc(CCBr)nc2c1", "heat_of_reaction_ev": -0.683, "gibbs_energy_of_reaction_ev": -0.198, "log10_k": 3.3}
{"reaction": "C=Cc1ccc2ccc(CN)cc2n1 + C ⇌ C=C + Cc1ccc2ccc(CN)cc2n1", "heat_of_reaction_ev": 0.281, "gibbs_energy_of_reaction_ev": 0.216, "log10_k": -3.7}
{"reaction": "C=Cc1ccc2ccc(CO)cc2n1 + C=CC=C ⇌ OCc1ccc2ccc(C3CC=CCC3)nc2c1", "heat_of_reaction_ev": -1.655, "gibbs_energy_of_reaction_ev": -1.009, "log10_k": 17.1}
{"reaction": "C=Cc1ccc2ccc(CO)cc2n1 + BrBr ⇌ OCc1ccc2ccc(C(Br)CBr)nc2c1", "heat_of_reaction_ev": -1.174, "gibbs_energy_of_reaction_ev": -0.657, "log10_k": 11.1}
{"reaction": "C=Cc1ccc2ccc(CO)cc2n1 + O ⇌ OCCc1ccc2ccc(CO)cc2n1", "heat_of_reaction_ev": -0.422, "gibbs_energy_of_reaction_ev": 0.086, "log10_k": -1.5}
{"reaction": "C=Cc1ccc2ccc(CO)cc2n1 + O[N+](=O)[O-] ⇌ C=Cc1ccc2cc([N+](=O)[O-])c(CO)cc2n1 + O", "heat_of_reaction_ev": -1.245, "gibbs_energy_of_reaction_ev": -1.144, "log10_k": 19.3}
{"reaction": "C=Cc1ccc2ccc(CO)nc2c1 + C ⇌ C=C + Cc1ccc2ccc(CO)nc2c1", "heat_of_reaction_ev": 0.298, "gibbs_energy_of_reaction_ev": 0.242, "log10_k": -4.1}
{"reaction": "C=Cc1ccc2ccc(CO)nc2c1 + Cl ⇌ CC(Cl)c1ccc2ccc(CO)nc2c1", "heat_of_reaction_ev": -0.607, "gibbs_energy_of_reaction_ev": -0.134, "log10_k": 2.3}
{"reaction": "C=Cc1ccc2ccc(CO)nc2c1 + ClCl ⇌ C=Cc1cc(Cl)c2ccc(CO)nc2c1 + Cl", "heat_of_reaction_ev": -1.262, "gibbs_energy_of_reaction_ev": -1.238, "log10_k": 20.9}
{"reaction": "C=Cc1ccc2ccc(CO)nc2c1 + Cl ⇌ OCc1ccc2ccc(CCCl)cc2n1", "heat_of_reaction_ev": -0.538, "gibbs_energy_of_reaction_ev": -0.082, "log10_k": 1.4}
{"reaction": "C=Cc1ccc2ccc(Cl)nc2c1 + O ⇌ CC(O)c1ccc2ccc(Cl)nc2c1", "heat_of_reaction_ev": -0.424, "gibbs_energy_of_reaction_ev": 0.066, "log10_k": -1.1}
{"reaction": "C=Cc1ccc2ccc(Cl)nc2c1 + C=CC=C ⇌ Clc1ccc2ccc(C3CC=CCC3)cc2n1", "heat_of_reaction_ev": -1.628, "gibbs_energy_of_reaction_ev": -0.979, "log10_k": 16.6}
{"reaction": "C=Cc1ccc2ccc(Cl)nc2c1 + Cl ⇌ ClCCc1ccc2ccc(Cl)nc2c1", "heat_of_reaction_ev": -0.537, "gibbs_energy_of_reaction_ev": -0.083, "log10_k": 1.4}
{"reaction": "C=Cc1ccc2ccc(Cl)nc2c1 + Cl ⇌ CC(Cl)c1ccc2ccc(Cl)nc2c1", "heat_of_reaction_ev": -0.607, "gibbs_energy_of_reaction_ev": -0.134, "log10_k": 2.3}
{"reaction": "C=Cc1ccc2ccc(F)cc2n1 + O[N+](=O)[O-] ⇌ C=Cc1nc2cc(F)ccc2cc1[N+](=O)[O-] + O", "heat_of_reaction_ev": -1.063, "gibbs_energy_of_reaction_ev": -1.007, "log10_k": 17.0}
{"reaction": "C=Cc1ccc2ccc(F)cc2n1 + Cl ⇌ CC(Cl)c1ccc2ccc(F)cc2n1", "heat_of_reaction_ev": -0.626, "gibbs_energy_of_reaction_ev": -0.156, "log10_k": 2.6}
{"reaction": "C=Cc1ccc2ccc(F)cc2n1 + O ⇌ OCCc1ccc2ccc(F)cc2n1", "heat_of_reaction_ev": -0.416, "gibbs_energy_of_reaction_ev": 0.088, "log10_k": -1.5}
{"reaction": "C=Cc1ccc2ccc(F)cc2n1 + BrBr ⇌ Fc1ccc2ccc(C(Br)CBr)nc2c1", "heat_of_reaction_ev": -1.164, "gibbs_energy_of_reaction_ev": -0.653, "log10_k": 11.0}
{"reaction": "C=Cc1ccc2ccc(F)nc2c1 + O[N+](=O)[O-] ⇌ C=Cc1ccc2ccc(F)nc2c1[N+](=O)[O-] + O", "heat_of_reaction_ev": -0.990, "gibbs_energy_of_reaction_ev": -0.942, "log10_k": 15.9}
{"reaction": "C=Cc1ccc2ccc(F)nc2c1 + BrBr ⇌ Fc1ccc2ccc(C(Br)CBr)cc2n1", "heat_of_reaction_ev": -1.129, "gibbs_energy_of_reaction_ev": -0.617, "log10_k": 10.4}
{"reaction": "C=Cc1ccc2ccc(F)nc2c1 + Cl ⇌ Fc1ccc2ccc(CCCl)cc2n1", "heat_of_reaction_ev": -0.540, "gibbs_energy_of_reaction_ev": -0.087, "log10_k": 1.5}
{"reaction": "C=Cc1ccc2ccc(F)nc2c1 + Br ⇌ CC(Br)c1ccc2ccc(F)nc2c1", "heat_of_reaction_ev": -0.703, "gibbs_energy_of_reaction_ev": -0.226, "log10_k": 3.8}
{"reaction": "C=Cc1ccc2ccc(N(C)C)cc2n1 + BrBr ⇌ CN(C)c1ccc2ccc(C(Br)CBr)nc2c1", "heat_of_reaction_ev": -1.186, "gibbs_energy_of_reaction_ev": -0.683, "log10_k": 11.5}
{"reaction": "C=Cc1ccc2ccc(N(C)C)cc2n1 + O ⇌ CN(C)c1ccc2ccc(CCO)nc2c1", "heat_of_reaction_ev": -0.431, "gibbs_energy_of_reaction_ev": 0.062, "log10_k": -1.0}
{"reaction": "C=Cc1ccc2ccc(N(C)C)cc2n1 + C=CC=C ⇌ CN(C)c1ccc2ccc(C3CC=CCC3)nc2c1", "heat_of_reaction_ev": -1.649, "gibbs_energy_of_reaction_ev": -1.013, "log10_k": 17.1}
{"reaction": "C=Cc1ccc2ccc(N(C)C)cc2n1 + Br ⇌ CN(C)c1ccc2ccc(CCBr)nc2c1", "heat_of_reaction_ev": -0.678, "gibbs_energy_of_reaction_ev": -0.204, "log10_k": 3.4}